**Chair cut from magnesium oxide, Mg12O12, heated, 1.5 ps at each temperature, computed**

| temperature (K) | bonds left from before heating | pieces | outcome |
| --- | --- | --- | --- |
| 300 | 97% | 1 | bends but holds |
| 700 | 91% | 1 | bends but holds |
| 1100 | 88% | 1 | bends but holds |
| 1600 | 84% | 1 | rearranges |
| 2200 | 88% | 1 | bends but holds |

Relaxed (Å):
Mg -0.87 -6.49 -4.70
O -1.26 -6.31 -2.91
Mg -1.72 -5.67 -1.24
O -1.09 -4.81 -5.33
Mg -1.53 -4.34 -3.58
O -1.99 -3.81 -1.82
Mg -2.46 -2.92 -0.30
O -2.99 -1.69 0.93
Mg -2.84 -1.85 2.92
O -1.78 -1.99 4.40
Mg -3.40 0.15 1.26
O -3.48 -0.03 3.13
Mg -1.98 -0.18 4.79
O -1.50 4.19 -5.26
Mg -1.85 4.04 -3.44
O -2.20 3.87 -1.60
Mg -2.57 3.41 0.19
O -3.02 2.02 1.29
Mg -2.85 1.80 3.26
O -1.81 1.67 4.75
Mg -1.16 5.94 -4.97
O -1.43 6.14 -3.17
Mg -1.81 5.78 -1.41
O -2.29 5.35 0.38

**Mushroom cut from silicon carbide, C11H30Si11, heated, 1.5 ps at each temperature**

| temperature (K) | bonds left from before heating | pieces | outcome |
| --- | --- | --- | --- |
| 300 | 100% | 1 | holds its shape |
| 700 | 100% | 1 | holds its shape |
| 1100 | 100% | 1 | holds its shape |
| 1600 | 100% | 1 | holds its shape |
| 2200 | 100% | 1 | bends but holds |

Relaxed (Å):
Si -4.22 -0.07 8.91
C -3.37 -1.02 7.55
C -2.65 0.47 9.82
Si -2.31 -2.09 8.67
Si -2.15 -0.02 2.02
Si -2.24 0.05 6.48
Si -2.09 2.02 8.88
C -1.12 -3.16 7.71
C -1.07 -1.19 1.04
C -1.10 -1.04 5.45
C -1.54 -0.68 9.65
C -1.07 1.01 3.15
C -1.14 1.18 7.52
Si 0.07 -2.23 2.10
Si -0.06 -2.14 6.56
Si -0.01 -0.01 4.31
Si -0.12 0.08 8.66
Si -0.03 2.23 6.45
C 1.05 -1.12 3.23
C 0.99 -1.02 7.63
C 1.04 1.08 5.43
Si 2.11 0.06 6.58
H -5.03 1.08 8.46
H -5.09 -0.95 9.71
H -4.05 -1.58 6.90
H -2.83 0.68 10.88
H -3.16 -2.94 9.54
H -2.94 0.84 1.12
H -3.10 -0.80 2.84
H -3.08 0.88 5.58
H -1.21 2.91 9.67
H -3.24 2.83 8.41
H -1.71 -3.90 7.14
H -0.48 -3.72 8.39
H -1.70 -1.84 0.42
H -0.46 -0.60 0.36
H -1.74 -1.69 4.83
H -1.19 -1.01 10.63
H -1.69 1.71 3.71
H -0.39 1.61 2.52
H 0.96 -3.04 1.25
H -0.75 -3.16 2.91
H 0.80 -3.02 5.74
H 0.72 0.93 9.54
H 0.81 3.08 7.31
H -0.82 3.12 5.57
H 1.72 -1.72 3.85
H 1.68 -0.47 2.62
H 1.61 -1.63 8.29
H 1.70 1.68 4.79
H 2.93 0.95 7.44
H 3.04 -0.80 5.81